# Geometry and vibrations (computed, isolated molecules, Å, at the energy minimum)

## O=C([SiH3])CC(=O)CCO, C5H10O3Si

19
O=C([SiH3])CC(=O)CCO
C 0.0001 1.4099 -0.4167
H -0.9012 1.9582 -0.6888
H -2.3146 -0.1365 -0.7671
H 0.2906 -2.6558 -0.5014
H -1.1894 -0.4851 -2.0635
O 0.1673 3.0650 1.2713
O -0.3957 -2.8853 -1.1336
O 0.3882 -0.7086 0.5817
H 1.7900 0.4954 2.8005
C -0.2789 -0.0590 -0.2021
H 0.7016 1.4762 -1.2557
C -1.5475 -2.1622 -0.7505
Si 2.2043 1.2844 1.6318
C 0.6475 2.0510 0.8019
H 3.0121 2.4384 2.0671
H -2.3712 -2.5514 -1.3452
C -1.3927 -0.6744 -1.0061
H -1.7820 -2.3310 0.3031
H 2.9715 0.4708 0.6731

Vibrational wavenumbers, cm⁻¹: 20, 42, 70, 106, 162, 196, 229, 273, 318, 377, 412, 436, 488, 494, 606, 620, 658, 706, 820, 860, 916, 922, 948, 970, 975, 1043, 1064, 1103, 1122, 1175, 1230, 1261, 1319, 1400, 1407, 1427, 1439, 1444, 1511, 1705, 1746, 2262, 2271, 2290, 3025, 3034, 3038, 3078, 3107, 3112, 3819
Zero-point energy: 3.909 eV
Entropy at 298.15 K (vibrations below 60 cm^-1 counted as 60): 434.9 J/(mol K)
Rotational constants (GHz): 2.767, 0.685, 0.580

## O=C([SiH3])CC(=O)CO, C4H8O3Si

16
O=C([SiH3])CC(=O)CO
C 0.7559 -0.7108 0.3763
H 0.2749 -1.3190 -2.3336
H -0.2896 2.8850 0.6821
Si 0.1918 1.9404 1.7001
H 1.5415 -1.2867 -0.1116
H 1.0692 2.6327 2.6599
C 1.3189 0.6225 0.8612
H -0.9263 1.2944 2.4073
H -2.1822 -0.4127 -1.9711
C -0.6048 -1.4403 -1.6905
H -0.5866 -2.4698 -1.3180
H 0.4061 -1.2688 1.2506
O -1.7836 -1.1861 -2.3904
O 2.5012 0.8587 0.7126
C -0.4378 -0.5110 -0.5175
O -1.2486 0.3714 -0.3173

Vibrational wavenumbers, cm⁻¹: 26, 52, 103, 148, 196, 228, 296, 370, 377, 386, 417, 481, 601, 633, 665, 743, 829, 910, 921, 947, 970, 1003, 1063, 1120, 1159, 1183, 1267, 1298, 1342, 1444, 1460, 1489, 1707, 1757, 2267, 2277, 2290, 3004, 3034, 3038, 3111, 3737
Zero-point energy: 3.121 eV
Entropy at 298.15 K (vibrations below 60 cm^-1 counted as 60): 408.9 J/(mol K)
Rotational constants (GHz): 3.258, 0.928, 0.768

## O=C([SiH3])CC(=O)[N+](=O)[O-], C3H5NO4Si

14
O=C([SiH3])CC(=O)[N+](=O)[O-]
O 0.3002 -0.2002 1.7433
O 3.3360 0.5446 -0.7120
H -0.8765 1.7840 0.0119
C 1.1734 1.4065 -0.2638
C -0.4270 -0.1752 0.7717
O 1.6368 -0.7660 -1.0876
H -1.4086 -2.2921 -0.6719
H -3.0535 -0.7746 0.2106
N 2.1565 0.2839 -0.7298
O 1.6342 2.4496 0.0317
Si -1.7955 -1.4897 0.5011
H -0.5277 0.5900 -1.2586
C -0.2464 0.9396 -0.2664
H -1.9019 -2.3003 1.7197

Vibrational wavenumbers, cm⁻¹: 17, 43, 48, 84, 128, 189, 288, 354, 372, 393, 431, 490, 594, 628, 657, 674, 827, 844, 903, 929, 951, 956, 1038, 1078, 1213, 1310, 1359, 1442, 1632, 1709, 1905, 2256, 2274, 2307, 3073, 3133
Zero-point energy: 2.265 eV
Entropy at 298.15 K (vibrations below 60 cm^-1 counted as 60): 425.9 J/(mol K)
Rotational constants (GHz): 2.662, 0.850, 0.753

## O=C([SiH3])CC(=O)[SiH3], C3H8O2Si2

15
O=C([SiH3])CC(=O)[SiH3]
H 3.4133 -0.4101 1.2935
Si 2.6868 -0.6829 0.0463
Si -2.2749 0.9958 0.7544
H 3.2470 0.0818 -1.0833
O 0.5553 0.6224 1.1828
O -1.7510 0.7270 -1.9097
C -0.1851 -0.5970 -0.7205
C -1.3706 0.3532 -0.8165
H -2.1250 0.0564 1.8788
C 0.8638 -0.1209 0.2660
H -3.6953 1.0869 0.3675
H 2.7029 -2.1197 -0.2883
H -1.7641 2.3314 1.0932
H -0.5418 -1.5656 -0.3509
H 0.2387 -0.7586 -1.7133

Vibrational wavenumbers, cm⁻¹: 21, 51, 67, 119, 176, 216, 273, 352, 369, 388, 431, 581, 608, 626, 660, 674, 811, 902, 906, 921, 947, 952, 955, 973, 1028, 1090, 1170, 1308, 1429, 1688, 1704, 2257, 2260, 2265, 2270, 2290, 2298, 3017, 3086
Zero-point energy: 2.612 eV
Entropy at 298.15 K (vibrations below 60 cm^-1 counted as 60): 416.2 J/(mol K)
Rotational constants (GHz): 3.478, 0.920, 0.768

## O=C([SiH3])CC(=O)c1ccc(F)cc1, C9H9FO2Si

22
O=C([SiH3])CC(=O)c1ccc(F)cc1
H 3.5040 -1.8483 0.7959
C 1.5580 1.4302 0.1357
C -2.8967 -0.8008 0.1022
C 1.5596 -0.9608 0.4639
C -1.3959 -1.0400 0.1664
H -4.9050 -0.3432 -1.6621
C 3.5977 0.2672 0.5188
O -1.1956 1.2892 -0.2104
C 2.9341 1.4616 0.2840
H 3.4954 2.3816 0.2221
F 4.9275 0.2898 0.6622
C 0.8599 0.2224 0.2242
Si -3.6824 0.3533 -1.2179
H -2.7833 0.5432 -2.3699
O -3.6249 -1.3514 0.9065
C 2.9407 -0.9461 0.6121
H -4.0408 1.6316 -0.5893
C -0.6143 0.2488 0.0426
H 0.9999 2.3360 -0.0512
H 1.0363 -1.9033 0.5351
H -1.1582 -1.5635 1.0930
H -1.1159 -1.6975 -0.6639

Vibrational wavenumbers, cm⁻¹: 23, 36, 79, 90, 108, 154, 214, 269, 289, 297, 375, 400, 420, 427, 466, 493, 559, 604, 624, 640, 652, 684, 731, 806, 834, 853, 857, 918, 928, 949, 973, 977, 998, 1016, 1032, 1107, 1116, 1175, 1198, 1229, 1274, 1322, 1333, 1357, 1432, 1444, 1550, 1638, 1652, 1704, 1724, 2257, 2266, 2293, 3025, 3096, 3202, 3209, 3222, 3222
Zero-point energy: 4.204 eV
Entropy at 298.15 K (vibrations below 60 cm^-1 counted as 60): 471.0 J/(mol K)
Rotational constants (GHz): 2.203, 0.284, 0.260

## O=C([SiH3])CC(=O)c1cccs1, C7H8O2SSi

19
O=C([SiH3])CC(=O)c1cccs1
Si 1.9309 2.8450 -0.9038
C -0.0091 0.1990 -0.3732
H 2.9476 3.8199 -0.4634
H 1.1847 -0.2601 1.3830
H 2.2642 2.3647 -2.2518
C -0.9343 -0.9209 -0.2025
O 0.0600 0.8058 -1.4300
C -1.1546 -1.7106 0.9034
C -2.1443 -2.6942 0.6768
C 2.0737 1.3978 0.3556
H -0.6274 -1.5877 1.8368
H -2.4659 -3.4151 1.4113
C 0.8554 0.5990 0.8007
H -3.4071 -3.2556 -1.0338
O 3.1662 1.1150 0.8092
S -1.9389 -1.3839 -1.5186
C -2.6494 -2.6274 -0.5959
H 0.5989 3.4716 -0.8558
H 0.2493 1.2377 1.4521

Vibrational wavenumbers, cm⁻¹: 15, 42, 76, 99, 161, 165, 224, 260, 304, 375, 422, 447, 462, 558, 587, 613, 654, 662, 680, 737, 768, 801, 856, 879, 917, 924, 933, 948, 967, 978, 1079, 1102, 1105, 1188, 1236, 1266, 1355, 1391, 1436, 1456, 1561, 1702, 1707, 2255, 2269, 2291, 3028, 3112, 3220, 3232, 3250
Zero-point energy: 3.518 eV
Entropy at 298.15 K (vibrations below 60 cm^-1 counted as 60): 449.1 J/(mol K)
Rotational constants (GHz): 2.174, 0.414, 0.359